# Calculated conformers (isolated molecules, atoms numbered as in the SMILES, hydrogens last, from a machine-learned potential, ±0.4 kJ/mol)

## CC(=O)OC[C@@H](N)CCC(C)(C)C

| conformer | shape | relative energy (kJ/mol) |
| --- | --- | --- |
| 1 | C1-C2-O4-C5 180°; C2-O4-C5-C6 86°; O4-C5-C6-N7 61°; C5-C6-N7-H20 -54°; C5-C6-C8-C9 177° | 0.00 |
| 2 | C1-C2-O4-C5 179°; C2-O4-C5-C6 -108°; O4-C5-C6-N7 -63°; C5-C6-N7-H20 179°; C5-C6-C8-C9 67° | 0.18 |
| 3 | C1-C2-O4-C5 -173°; C2-O4-C5-C6 95°; O4-C5-C6-N7 -58°; C5-C6-N7-H20 -48°; C5-C6-C8-C9 178° | 2.18 |
| 4 | C1-C2-O4-C5 -178°; C2-O4-C5-C6 -101°; O4-C5-C6-N7 58°; C5-C6-N7-H20 -67°; C5-C6-C8-C9 170° | 2.24 |
| 5 | C1-C2-O4-C5 -180°; C2-O4-C5-C6 -83°; O4-C5-C6-N7 178°; C5-C6-N7-H20 -60°; C5-C6-C8-C9 171° | 2.95 |

## O=C(O[C@@H](NO)C(=O)O)c1nnc[nH]1

| conformer | shape | relative energy (kJ/mol) |
| --- | --- | --- |
| 1 | O1-C2-O3-C4 -6°; C2-O3-C4-N5 163°; O3-C4-N5-O6 77°; C4-N5-O6-H17 -105°; O3-C4-C7-O8 3° | 0.00 |
| 2 | O1-C2-O3-C4 -3°; C2-O3-C4-N5 159°; O3-C4-N5-O6 75°; C4-N5-O6-H17 -107°; O3-C4-C7-O8 -179° | 1.73 |
| 3 | O1-C2-O3-C4 3°; C2-O3-C4-N5 152°; O3-C4-N5-O6 -82°; C4-N5-O6-H17 115°; O3-C4-C7-O8 -161° | 3.52 |
| 4 | O1-C2-O3-C4 6°; C2-O3-C4-N5 108°; O3-C4-N5-O6 -61°; C4-N5-O6-H17 -119°; O3-C4-C7-O8 105° | 4.38 |
| 5 | O1-C2-O3-C4 0°; C2-O3-C4-N5 178°; O3-C4-N5-O6 -68°; C4-N5-O6-H17 -124°; O3-C4-C7-O8 146° | 6.54 |

## FC(F)(F)[C@@H](Cl)CC[C@@H]1CO1

| conformer | shape | relative energy (kJ/mol) |
| --- | --- | --- |
| 1 | F1-C2-C5-Cl6 176°; C2-C5-C7-C8 171°; C5-C7-C8-C9 -68°; C7-C8-C9-C10 145° | 0.00 |
| 2 | F1-C2-C5-Cl6 176°; C2-C5-C7-C8 177°; C5-C7-C8-C9 -175°; C7-C8-C9-C10 143° | 2.79 |
| 3 | F1-C2-C5-Cl6 57°; C2-C5-C7-C8 173°; C5-C7-C8-C9 -177°; C7-C8-C9-C10 -93° | 5.58 |
| 4 | F1-C2-C5-Cl6 65°; C2-C5-C7-C8 -62°; C5-C7-C8-C9 -174°; C7-C8-C9-C10 142° | 7.07 |
| 5 | F1-C2-C5-Cl6 58°; C2-C5-C7-C8 178°; C5-C7-C8-C9 -58°; C7-C8-C9-C10 -86° | 7.79 |

## FC(F)(F)[C@@H](Cl)CC[C@H]1CO1

| conformer | shape | relative energy (kJ/mol) |
| --- | --- | --- |
| 1 | F1-C2-C5-Cl6 -64°; C2-C5-C7-C8 179°; C5-C7-C8-C9 -53°; C7-C8-C9-C10 -129° | 0.00 |
| 2 | F1-C2-C5-Cl6 -65°; C2-C5-C7-C8 174°; C5-C7-C8-C9 -178°; C7-C8-C9-C10 -141° | 1.10 |
| 3 | F1-C2-C5-Cl6 175°; C2-C5-C7-C8 172°; C5-C7-C8-C9 -180°; C7-C8-C9-C10 93° | 2.92 |
| 4 | F1-C2-C5-Cl6 -57°; C2-C5-C7-C8 -62°; C5-C7-C8-C9 -173°; C7-C8-C9-C10 -142° | 3.67 |
| 5 | F1-C2-C5-Cl6 56°; C2-C5-C7-C8 75°; C5-C7-C8-C9 66°; C7-C8-C9-C10 -144° | 3.85 |

## CC[C@@](O)(C#N)OC(C)=O

| conformer | shape | relative energy (kJ/mol) |
| --- | --- | --- |
| 1 | C1-C2-C3-O4 -62°; C2-C3-O4-H16 179°; C2-C3-O7-C8 176°; C3-O7-C8-C9 177°; hydrogen bond O4-H···O10 2.02 Å | 0.00 |
| 2 | C1-C2-C3-O4 180°; C2-C3-O4-H16 178°; C2-C3-O7-C8 176°; C3-O7-C8-C9 177°; hydrogen bond O4-H···O10 2.03 Å | 0.52 |
| 3 | C1-C2-C3-O4 179°; C2-C3-O4-H16 -59°; C2-C3-O7-C8 72°; C3-O7-C8-C9 -179°; hydrogen bond O4-H···O10 2.04 Å | 12.87 |
| 4 | C1-C2-C3-O4 -58°; C2-C3-O4-H16 -61°; C2-C3-O7-C8 75°; C3-O7-C8-C9 -180°; hydrogen bond O4-H···O10 1.99 Å | 13.07 |
| 5 | C1-C2-C3-O4 -62°; C2-C3-O4-H16 177°; C2-C3-O7-C8 -69°; C3-O7-C8-C9 -178° | 19.62 |

## C#CN(C)[C@@]1(C(N)=O)N[C@@]2(C=O)SCC[C@@H]21

| conformer | shape | relative energy (kJ/mol) |
| --- | --- | --- |
| 1 | C2-N3-C5-C6 -165°; N3-C5-C6-N7 45°; C5-C6-N7-H21 177°; N9-C10-C11-O12 26° | 0.00 |
| 2 | C2-N3-C5-C6 83°; N3-C5-C6-N7 -62°; C5-C6-N7-H21 176°; N9-C10-C11-O12 -125° | 0.29 |
| 3 | C2-N3-C5-C6 -80°; N3-C5-C6-N7 52°; C5-C6-N7-H21 177°; N9-C10-C11-O12 25° | 0.69 |
| 4 | C2-N3-C5-C6 59°; N3-C5-C6-N7 28°; C5-C6-N7-H21 -25°; N9-C10-C11-O12 30° | 11.01 |